# Conformers of CC[C@@H]1CCC[C@H](C(F)(F)F)C1, calculated (gas phase, atoms numbered as in the SMILES, hydrogens last, ±0.4 kJ/mol)

conformer  shape                                                                         ΔE (kJ/mol)
1          C1-C2-C3-C4 -174°; C6-C7-C8-F9 58°; C2 on C3 equatorial; C8 on C7 equatorial  0.0
2          C1-C2-C3-C4 -62°; C6-C7-C8-F9 178°; C2 on C3 equatorial; C8 on C7 equatorial  0.1
3          C1-C2-C3-C4 63°; C6-C7-C8-F9 58°; C2 on C3 equatorial; C8 on C7 equatorial    3.4
4          C1-C2-C3-C4 -178°; C6-C7-C8-F9 54°                                            24.1
5          C1-C2-C3-C4 -72°; C6-C7-C8-F9 174°                                            24.8